**Isomers (computed, gas phase, 298.15 K)**

C9H10O4 (±1 kJ/mol):

isomer: relative enthalpy (kJ/mol)
- O=C(O)/C=C/C=C/C=C\CC(=O)O: 5
- O=C(O)/C=C/C=C\C=C/CC(=O)O: 12
- O=C(O)/C=C/C=C/C=C/CC(=O)O: 0
- O=C(O)/C=C/C=C\C=C\CC(=O)O: 6

C19H17FN2O2 (±4 kJ/mol):

- C=Cc1ccc(CCO)c(F)c1COc1ccc2cncnc2c1: 129
- OCCc1ccc(/C=N/c2cc3cccc(NO)c3cc2F)cc1: 231
- COC(=O)[C@@H](CCc1cccc(F)n1)c1ccc2ccncc2c1: 0

C6H5NO2 (±0.8 kJ/mol):

- C=C/C=C(/O)C(=O)C#N: 21
- C=C/C=C(\O)C(=O)C#N: 0

C16H18F3N3O (±4 kJ/mol):

- CC(=O)N[C@@H]1CC[C@@](F)(C#Cc2cccnc2)C[C@@]1(N)C(F)F: 0
- CN(C)[C@@H](C[C@@H](OC(F)(F)F)c1ccnnc1)c1ccccc1: 50